Relaxed molecules: computed positions (Å); atoms in no particular order

atom,x (Å),y (Å),z (Å)
H1,1.098,1.737,-1.609
N2,0.497,1.326,-0.905
C3,-0.924,-2.298,-1.052
H4,0.988,-0.544,-1.918
H5,-1.524,-2.895,-0.383
C6,-0.337,1.164,1.904
H7,-0.937,1.647,1.147
C8,0.446,-0.137,-1.068
H9,1.375,1.757,3.204
C10,-1.627,-1.344,-1.978
H11,-1.202,-1.195,-2.960
H12,1.202,-0.413,1.981
H13,-2.704,-1.296,-1.936
C14,1.004,1.775,2.191
C15,1.284,0.465,-0.006
C16,0.910,0.477,1.437
C17,-0.847,-0.818,-0.807
H18,-0.878,0.716,2.724
H19,1.270,2.648,1.615
H20,2.355,0.439,-0.185
H21,-0.033,-2.787,-1.420
H22,-1.414,-0.428,0.024

Bonds of each atom but hydrogen, with their lengths:
N2: H1 1.013, C8 1.473, C15 1.473
C3: H5 1.079, C10 1.504, C17 1.502, H21 1.081
C6: H7 1.080, C14 1.501, C16 1.498, H18 1.080
C8: N2 1.473, H4 1.087, C15 1.481, C17 1.484
C10: C3 1.504, H11 1.080, H13 1.079, C17 1.502
C14: C6 1.501, H9 1.079, C16 1.504, H19 1.079
C15: N2 1.473, C8 1.481, C16 1.491, H20 1.086
C16: C6 1.498, H12 1.083, C14 1.504, C15 1.491
C17: C3 1.502, C8 1.484, C10 1.502, H22 1.079

SMILES: C1CC1[C@@H]1N[C@@H]1C1CC1

Atoms in the order of the SMILES: C14, C6, C16, C15, N2, C8, C17, C10, C3


atom,x (Å),y (Å),z (Å)
C1,0.469,-0.802,0.055
H2,-1.388,1.735,-2.171
H3,1.040,2.928,-1.070
N4,-0.705,2.476,-2.083
C5,1.099,0.911,-1.683
C6,1.152,-1.621,0.959
H7,-1.304,-2.156,3.244
C8,-1.485,-0.992,1.451
H9,2.187,-1.872,0.766
H10,-0.010,1.876,-0.131
C11,-0.873,-0.504,0.306
C12,0.525,-2.102,2.100
Br13,-3.301,-0.569,1.766
H14,1.809,-1.042,-1.634
H15,-1.196,3.292,-1.744
C16,1.162,-0.316,-1.153
C17,-0.805,-1.787,2.362
H18,1.069,-2.726,2.794
H19,1.656,1.098,-2.594
C20,0.348,2.086,-1.142
H21,-1.444,0.086,-0.396

Bonds of each atom but hydrogen, with their lengths:
C1: C6 1.398, C11 1.397, C16 1.475
N4: H2 1.012, H15 1.011, C20 1.465
C5: C16 1.338, H19 1.084, C20 1.496
C6: C1 1.398, H9 1.082, C12 1.388
C8: C11 1.387, Br13 1.891, C17 1.387
C11: C1 1.397, C8 1.387, H21 1.080
C12: C6 1.388, C17 1.392, H18 1.080
Br13: C8 1.891
C16: C1 1.475, C5 1.338, H14 1.085
C17: H7 1.078, C8 1.387, C12 1.392
C20: H3 1.092, N4 1.465, C5 1.496, H10 1.093

Double bond: C5=C16
Aromatic bonds: C1:C6, C1:C11, C6:C12, C8:C11, C8:C17, C12:C17

SMILES: NC/C=C\c1cccc(Br)c1

Atoms in the order of the SMILES: N4, C20, C5, C16, C1, C6, C12, C17, C8, Br13, C11


atom,x (Å),y (Å),z (Å)
C1,1.708,0.088,2.980
C2,1.332,-1.178,3.421
C3,-0.404,0.082,-3.759
H4,2.088,-1.925,3.616
H5,-1.207,-1.495,-0.239
H6,0.124,-2.777,-0.331
H7,2.755,0.318,2.828
C8,-1.435,-0.932,-4.204
H9,0.485,3.181,2.579
C10,0.276,-1.180,-1.701
H11,1.298,3.445,0.222
C12,-0.976,-0.508,3.357
H13,2.154,2.664,2.515
H14,-1.160,-1.929,-3.848
H15,0.556,-0.158,-4.225
C16,-0.595,0.754,2.917
H17,-2.024,-0.734,3.504
H18,0.667,0.445,0.315
H19,-0.705,1.071,-4.110
C20,-0.299,-1.856,-0.706
S21,0.921,1.468,-1.859
O22,-2.689,-0.539,-3.658
H23,-3.339,-1.208,-3.875
H24,-1.482,-0.954,-5.295
H25,-0.305,-2.461,3.952
C26,-0.012,-1.479,3.608
C27,1.104,2.476,0.669
C28,1.147,2.410,2.176
C29,-0.244,0.110,-2.241
C30,0.751,1.067,2.723
H31,-1.202,0.351,-1.783
H32,-1.348,1.506,2.715
C33,0.863,1.421,-0.112
H34,1.195,-1.547,-2.150

Bonds of each atom but hydrogen, with their lengths:
C1: C2 1.392, H7 1.083, C30 1.393
C2: C1 1.392, H4 1.081, C26 1.390
C3: C8 1.513, H15 1.094, H19 1.092, C29 1.527
C8: C3 1.513, H14 1.094, O22 1.423, H24 1.092
C10: C20 1.333, C29 1.492, H34 1.087
C12: C16 1.390, H17 1.082, C26 1.391
C16: C12 1.390, C30 1.395, H32 1.083
C20: H5 1.083, H6 1.081, C10 1.333
S21: C29 1.830, C33 1.749
O22: C8 1.423, H23 0.958
C26: C2 1.390, C12 1.391, H25 1.081
C27: H11 1.085, C28 1.509, C33 1.335
C28: H9 1.093, H13 1.092, C27 1.509, C30 1.503
C29: C3 1.527, C10 1.492, S21 1.830, H31 1.089
C30: C1 1.393, C16 1.395, C28 1.503
C33: H18 1.083, S21 1.749, C27 1.335

Double bonds: C10=C20, C27=C33
Aromatic bonds: C1:C2, C1:C30, C2:C26, C12:C16, C12:C26, C16:C30

SMILES: C=C[C@H](CCO)S/C=C/Cc1ccccc1

Atoms in the order of the SMILES: C20, C10, C29, C3, C8, O22, S21, C33, C27, C28, C30, C16, C12, C26, C2, C1


atom,x (Å),y (Å),z (Å)
C1,2.064,-0.312,-1.647
C2,-2.058,1.839,-1.606
H3,-1.659,0.234,0.368
H4,1.559,-1.268,-1.664
H5,2.341,0.081,-2.613
H6,-1.833,-2.621,1.417
H7,1.678,1.700,-0.870
C8,-1.220,0.548,-1.717
C9,-0.870,0.707,-0.215
H10,1.691,-0.496,1.802
H11,-1.715,-0.372,-2.023
H12,-1.372,-0.442,2.178
H13,-3.089,1.620,-1.330
C14,-0.361,-0.723,2.482
O15,-0.301,-2.121,2.718
H16,-0.163,-0.261,3.450
C17,-0.784,-2.862,1.621
H18,-0.202,-2.672,0.716
C19,0.674,-0.281,1.494
H20,-0.341,2.789,-0.649
H21,3.071,-0.816,0.260
C22,0.481,0.314,0.307
C23,2.959,-0.033,-0.473
H24,3.846,0.559,-0.642
H25,-1.711,2.698,0.475
H26,-0.342,0.709,-2.340
C27,1.633,0.659,-0.575
H28,-0.705,-3.913,1.884
C29,-1.219,2.212,-0.365
H30,-2.054,2.524,-2.450

Bonds of each atom but hydrogen, with their lengths:
C1: H4 1.081, H5 1.079, C23 1.502, C27 1.509
C2: C8 1.543, H13 1.090, C29 1.544, H30 1.087
C8: C2 1.543, C9 1.550, H11 1.089, H26 1.089
C9: H3 1.089, C8 1.550, C22 1.501, C29 1.552
C14: H12 1.092, O15 1.419, H16 1.091, C19 1.498
O15: C14 1.419, C17 1.409
C17: H6 1.095, O15 1.409, H18 1.093, H28 1.086
C19: H10 1.084, C14 1.498, C22 1.342
C22: C9 1.501, C19 1.342, C27 1.491
C23: C1 1.502, H21 1.078, H24 1.080, C27 1.499
C27: C1 1.509, H7 1.083, C22 1.491, C23 1.499
C29: C2 1.544, C9 1.552, H20 1.088, H25 1.088

Double bond: C19=C22

SMILES: COC/C=C(\C1CCC1)C1CC1

Atoms in the order of the SMILES: C17, O15, C14, C19, C22, C9, C8, C2, C29, C27, C23, C1


atom,x (Å),y (Å),z (Å)
H1,-4.021,1.532,-3.033
H2,0.691,-0.120,2.500
C3,-2.819,0.356,-1.780
F4,3.053,-0.794,2.922
H5,-1.333,-0.166,1.239
C6,2.144,-0.196,0.825
C7,-1.733,0.074,-1.330
H8,2.233,0.611,0.090
H9,-4.828,0.949,-1.572
C10,0.758,-0.172,1.422
C11,-4.116,0.689,-2.352
H12,-4.506,-0.159,-2.911
O13,0.498,-0.569,-1.461
C14,3.189,0.068,1.886
C15,-0.384,-0.209,0.721
F16,3.007,1.320,2.386
H17,4.200,-0.019,1.497
O18,2.481,-1.435,0.249
H19,1.938,-1.492,-0.548
C20,-0.450,-0.264,-0.752

Bonds of each atom but hydrogen, with their lengths:
C3: C7 1.209, C11 1.456
F4: C14 1.355
C6: H8 1.095, C10 1.509, C14 1.512, O18 1.407
C7: C3 1.209, C20 1.447
C10: H2 1.081, C6 1.509, C15 1.340
C11: H1 1.088, C3 1.456, H9 1.088, H12 1.088
O13: C20 1.222
C14: F4 1.355, C6 1.512, F16 1.360, H17 1.087
C15: H5 1.082, C10 1.340, C20 1.476
F16: C14 1.360
O18: C6 1.407, H19 0.966
C20: C7 1.447, O13 1.222, C15 1.476

Double bonds: C10=C15, O13=C20
Triple bond: C3#C7

SMILES: CC#CC(=O)/C=C\[C@H](O)C(F)F

Atoms in the order of the SMILES: C11, C3, C7, C20, O13, C15, C10, C6, O18, C14, F16, F4


atom,x (Å),y (Å),z (Å)
C1,-0.350,-1.534,-0.201
O2,-0.403,-2.390,-1.067
C3,0.679,0.233,-1.633
H4,-0.227,1.172,4.594
H5,-0.036,0.654,-3.623
C6,-0.185,-0.351,2.988
H7,1.576,-1.624,-2.275
N8,-0.813,-1.814,1.087
C9,-0.420,0.233,-2.693
H10,-2.723,1.631,3.945
H11,0.278,2.263,-0.996
H12,-1.332,-2.675,1.120
C13,1.874,-0.594,-2.100
H14,1.903,1.679,-0.586
S15,-2.598,-0.040,2.176
H16,1.512,2.119,-2.250
H17,0.824,-0.725,3.076
C18,-1.065,-0.842,2.063
H19,2.271,-0.176,-3.026
H20,-0.764,-0.780,-2.882
H21,2.662,-0.576,-1.346
H22,-1.264,0.839,-2.362
N23,0.163,-0.292,-0.364
C24,1.119,1.662,-1.344
C25,-2.054,0.929,3.477
H26,0.123,0.334,0.421
C27,-0.753,0.668,3.799

Bonds of each atom but hydrogen, with their lengths:
C1: O2 1.219, N8 1.397, N23 1.354
O2: C1 1.219
C3: C9 1.527, C13 1.526, N23 1.467, C24 1.523
C6: H17 1.080, C18 1.368, C27 1.421
N8: C1 1.397, H12 1.006, C18 1.400
C9: C3 1.527, H5 1.091, H20 1.086, H22 1.090
C13: C3 1.526, H7 1.086, H19 1.091, H21 1.091
S15: C18 1.734, C25 1.711
C18: C6 1.368, N8 1.400, S15 1.734
N23: C1 1.354, C3 1.467, H26 1.005
C24: C3 1.523, H11 1.091, H14 1.091, H16 1.088
C25: H10 1.077, S15 1.711, C27 1.365
C27: H4 1.078, C6 1.421, C25 1.365

Double bond: C1=O2
Aromatic bonds: C6:C18, C6:C27, S15:C18, S15:C25, C25:C27

SMILES: CC(C)(C)NC(=O)Nc1cccs1

Atoms in the order of the SMILES: C13, C3, C24, C9, N23, C1, O2, N8, C18, C6, C27, C25, S15


atom,x (Å),y (Å),z (Å)
C1,2.528,-1.771,-1.371
H2,4.571,-0.826,-1.442
C3,-2.314,2.007,2.320
H4,-2.866,2.747,2.885
H5,3.203,1.293,-0.395
N6,-2.527,0.381,0.428
C7,1.350,-1.233,-0.938
C8,0.037,-1.819,-0.882
H9,-1.796,1.245,2.889
C10,-1.346,0.044,0.068
O11,1.561,0.048,-0.515
C12,-2.704,1.687,0.950
H13,0.020,-2.839,-1.247
C14,3.524,-0.763,-1.207
C15,-1.131,-1.294,-0.457
H16,-3.548,2.204,0.512
O17,-1.574,2.522,1.201
C18,2.882,0.312,-0.686
H19,2.658,-2.766,-1.759
H20,-0.511,0.735,0.146
H21,-2.017,-1.913,-0.499

Bonds of each atom but hydrogen, with their lengths:
C1: C7 1.366, C14 1.427, H19 1.076
C3: H4 1.082, H9 1.083, C12 1.460, O17 1.437
N6: C10 1.280, C12 1.418
C7: C1 1.366, C8 1.439, O11 1.365
C8: C7 1.439, H13 1.083, C15 1.349
C10: N6 1.280, C15 1.453, H20 1.087
O11: C7 1.365, C18 1.358
C12: C3 1.460, N6 1.418, H16 1.082, O17 1.427
C14: C1 1.427, H2 1.075, C18 1.356
C15: C8 1.349, C10 1.453, H21 1.082
O17: C3 1.437, C12 1.427
C18: H5 1.072, O11 1.358, C14 1.356

Double bonds: N6=C10, C8=C15
Aromatic bonds: C1:C7, C1:C14, C7:O11, O11:C18, C14:C18

SMILES: C(=C/c1ccco1)/C=N/[C@H]1CO1

Atoms in the order of the SMILES: C15, C8, C7, C1, C14, C18, O11, C10, N6, C12, C3, O17


atom,x (Å),y (Å),z (Å)
F1,-1.338,-1.385,-3.239
F2,1.542,2.676,0.369
H3,0.336,1.452,2.333
H4,0.830,-0.591,0.238
N5,0.356,0.116,0.772
C6,-1.549,-0.399,-0.655
C7,-1.035,-2.116,-2.164
O8,-0.605,-1.361,-1.140
C9,2.090,1.775,1.182
H10,-1.837,0.285,-1.450
H11,1.573,0.181,2.473
O12,-1.595,1.261,1.019
F13,2.993,1.088,0.468
C14,1.058,0.851,1.787
F15,-2.129,-2.815,-1.851
F16,2.747,2.428,2.143
C17,-0.929,0.411,0.463
H18,-2.433,-0.899,-0.264
F19,-0.075,-2.960,-2.485

Bonds of each atom but hydrogen, with their lengths:
F1: C7 1.335
F2: C9 1.332
N5: H4 1.005, C14 1.436, C17 1.354
C6: O8 1.432, H10 1.088, C17 1.513, H18 1.088
C7: F1 1.335, O8 1.343, F15 1.335, F19 1.318
O8: C6 1.432, C7 1.343
C9: F2 1.332, F13 1.341, C14 1.512, F16 1.335
O12: C17 1.215
F13: C9 1.341
C14: H3 1.087, N5 1.436, C9 1.512, H11 1.088
F15: C7 1.335
F16: C9 1.335
C17: N5 1.354, C6 1.513, O12 1.215
F19: C7 1.318

Double bond: O12=C17

SMILES: O=C(COC(F)(F)F)NCC(F)(F)F

Atoms in the order of the SMILES: O12, C17, C6, O8, C7, F15, F1, F19, N5, C14, C9, F13, F16, F2